A relaxed molecule, calculated positions (nm). Atoms in the order of the SMILES, hydrogens last

Positions:
N1 0.1740 -0.0160 0.2133
C2 0.0815 0.0401 0.2544
C3 -0.0404 0.1067 0.3005
C4 -0.1578 0.0717 0.2094
C5 -0.1396 0.1345 0.0723
O6 -0.0870 0.2425 0.0576
N7 -0.1989 0.0628 -0.0314
C8 -0.1290 -0.0019 -0.1157
C9 0.0186 -0.0191 -0.1165
C10 0.0924 -0.0101 -0.2523
C11 0.1826 -0.1263 -0.2057
C12 0.0725 -0.1644 -0.1046
H13 -0.0603 0.0757 0.4029
H14 -0.0237 0.2143 0.2993
H15 -0.2500 0.1119 0.2517
H16 -0.1704 -0.0359 0.2000
H17 -0.1837 -0.0532 -0.1948
H18 0.0665 0.0449 -0.0426
H19 0.1383 0.0852 -0.2775
H20 0.0270 -0.0413 -0.3338
H21 0.2122 -0.2005 -0.2792
H22 0.2710 -0.0891 -0.1541
H23 0.0019 -0.2353 -0.1478
H24 0.1022 -0.1973 -0.0053

SMILES: N#CCCC(=O)/N=C\C1CCC1